# Bond dissociation enthalpies, computed (gas phase, 298.15 K, some bonds left out, from a machine-learned potential, ±1.9 kJ/mol)

## CCC(F)C1CO1

{"bond": "C-C", "radicals_formed": "ethyl radical, [CH2]C + F[CH]C1CO1", "bond_dissociation_enthalpy_kj_per_mol": 377}
{"bond": "C-C", "radicals_formed": "methyl radical, [CH3] + [CH2]C(F)C1CO1", "bond_dissociation_enthalpy_kj_per_mol": 382}
{"bond": "C-C", "radicals_formed": "CC[CH]F + [CH]1CO1", "bond_dissociation_enthalpy_kj_per_mol": 405}
{"bond": "C-H", "radicals_formed": "CC[C](F)C1CO1 + hydrogen atom, [H]", "bond_dissociation_enthalpy_kj_per_mol": 407}
{"bond": "C-H", "radicals_formed": "C[CH]C(F)C1CO1 + hydrogen atom, [H]", "bond_dissociation_enthalpy_kj_per_mol": 420}
{"bond": "C-H", "radicals_formed": "[CH2]CC(F)C1CO1 + hydrogen atom, [H]", "bond_dissociation_enthalpy_kj_per_mol": 427}
{"bond": "C-H", "radicals_formed": "CCC(F)[C]1CO1 + hydrogen atom, [H]", "bond_dissociation_enthalpy_kj_per_mol": 432}
{"bond": "C-H", "radicals_formed": "CCC(F)C1[CH]O1 + hydrogen atom, [H]", "bond_dissociation_enthalpy_kj_per_mol": 435}
{"bond": "C-F", "radicals_formed": "CC[CH]C1CO1 + fluorine atom, [F]", "bond_dissociation_enthalpy_kj_per_mol": 468}

## O=NCCCC(=O)O

{"bond": "C-N", "radicals_formed": "[N]=O + [CH2]CCC(=O)O", "bond_dissociation_enthalpy_kj_per_mol": 168}
{"bond": "C-C", "radicals_formed": "[CH2]N=O + [CH2]CC(=O)O", "bond_dissociation_enthalpy_kj_per_mol": 252}
{"bond": "C-H", "radicals_formed": "O=N[CH]CCC(=O)O + hydrogen atom, [H]", "bond_dissociation_enthalpy_kj_per_mol": 293}
{"bond": "C-C", "radicals_formed": "[CH2]CN=O + [CH2]C(=O)O", "bond_dissociation_enthalpy_kj_per_mol": 355}
{"bond": "C-C", "radicals_formed": "[CH2]CCN=O + O=[C]O", "bond_dissociation_enthalpy_kj_per_mol": 390}
{"bond": "C-H", "radicals_formed": "O=NCC[CH]C(=O)O + hydrogen atom, [H]", "bond_dissociation_enthalpy_kj_per_mol": 396}
{"bond": "C-O", "radicals_formed": "O=[C]CCCN=O + hydroxyl radical, [OH]", "bond_dissociation_enthalpy_kj_per_mol": 460}
{"bond": "O-H", "radicals_formed": "[O]C(=O)CCCN=O + hydrogen atom, [H]", "bond_dissociation_enthalpy_kj_per_mol": 462}